**Calculated geometry (gas phase, Å, at the energy minimum)**

32
C12H16N2O2
C -0.462 1.603 2.997
N 0.056 -0.217 -0.114
O -1.871 0.185 1.000
H -1.509 -1.807 -3.531
H -1.385 1.118 3.277
H 0.825 0.895 -2.328
C -0.580 -2.537 -0.351
C -0.545 -1.165 -1.040
H -0.538 -3.163 -2.933
H 0.041 -2.184 -4.279
H 1.653 1.818 0.350
H -2.146 -1.870 0.768
H -1.569 -0.824 -1.206
C -0.492 -2.152 -3.330
H -0.683 0.589 -3.185
C 1.251 1.975 1.342
C 1.366 3.098 3.469
H 1.868 3.780 4.140
C 0.187 2.473 3.863
C 0.208 -1.203 -2.364
H 1.059 -0.186 -0.058
C 0.073 1.341 1.737
C -0.670 0.393 0.854
C 1.894 2.853 2.206
C 0.311 0.188 -2.978
H 1.209 -1.594 -2.163
H 2.800 3.351 1.891
O 0.277 -3.382 -0.533
N -1.635 -2.694 0.485
H -0.227 2.667 4.841
H -1.619 -3.494 1.094
H 0.855 0.142 -3.921

Structure: CC(C)[C@H](NC(=O)c1ccccc1)C(N)=O

35
C14H19NO
H 2.688 -2.906 -0.421
C 0.852 2.580 0.773
H 2.324 -1.181 -0.454
H 1.684 -2.228 -1.713
H 1.372 4.193 2.086
H -0.331 0.330 0.961
C 0.241 0.792 -0.933
C -2.645 -2.812 -0.146
C 0.676 -2.419 0.202
C 0.589 4.527 -1.194
C 0.489 2.212 -0.522
H -3.862 -1.035 0.410
H -2.937 -0.849 -1.150
N -0.089 -0.064 0.069
H 0.172 -2.581 2.322
H 0.489 5.282 -1.960
H 0.995 1.829 1.539
H 1.816 -3.059 1.919
O 0.338 0.442 -2.099
C -1.764 -1.772 0.481
H 1.391 -1.354 1.945
C 1.080 3.916 1.083
H 0.114 2.883 -2.509
C 0.372 3.192 -1.507
H -1.766 -1.732 1.563
C 0.942 4.892 0.102
C 1.024 -2.349 1.684
H -2.293 -3.270 -1.059
C 1.915 -2.172 -0.650
C -3.034 -1.359 -0.202
C -0.453 -1.453 -0.187
H 0.296 -3.421 -0.016
H -0.592 -1.519 -1.268
H -3.209 -3.464 0.503
H 1.119 5.930 0.345

Structure: CC(C)[C@H](NC(=O)c1ccccc1)C1CC1

29
C11H15NO2
C 1.708 2.733 1.711
H 0.501 -2.047 -2.143
C -1.013 -1.360 -1.212
H -0.062 1.623 1.246
H -2.844 -0.071 0.509
H 3.218 1.100 -1.447
H -0.322 -0.416 0.560
H -2.630 -2.668 -1.092
H 4.572 2.697 -0.100
C 2.815 1.560 -0.556
C 1.514 1.237 -0.172
H -1.370 -0.857 -2.114
H -3.545 -0.345 -1.084
O 1.070 0.055 -2.188
C 3.010 3.041 1.332
H -0.970 -3.333 0.662
C 0.961 1.832 0.962
O -0.175 -2.432 -1.573
H 3.590 3.742 1.916
H -2.607 -3.132 1.301
C -1.761 -2.612 0.854
C -2.194 -1.916 -0.431
N -0.300 -0.357 -0.444
H -1.404 -1.897 1.600
C 3.562 2.454 0.197
H -4.117 -1.269 0.306
C -3.234 -0.836 -0.163
C 0.758 0.271 -1.022
H 1.272 3.201 2.583

Structure: CC(C)[C@H](O)NC(=O)c1ccccc1

28
C11H15NO
C -2.120 -1.103 -1.026
H -2.365 1.001 -0.650
H -1.513 -3.085 -1.647
H -0.168 -1.972 -1.439
C -3.556 -1.234 -1.511
H -4.223 -0.577 -0.953
H 4.328 1.981 0.175
O -1.085 0.724 1.496
H 3.094 0.390 3.954
N -0.347 0.610 -0.638
H -1.664 0.629 -2.229
C 2.862 0.681 2.940
H 0.770 0.173 3.089
H 0.455 0.439 -1.215
H 4.870 1.297 2.489
C 1.260 0.913 1.152
C 3.861 1.190 2.115
C 3.559 1.569 0.812
C 1.565 0.551 2.463
H 2.032 1.757 -0.675
C -1.668 0.349 -1.174
H -2.082 -1.341 0.039
C 2.262 1.429 0.330
C -1.200 -2.051 -1.783
H -3.914 -2.256 -1.396
H -1.223 -1.834 -2.853
H -3.630 -0.973 -2.569
C -0.158 0.742 0.702

Structure: CC(C)CNC(=O)c1ccccc1

26
C10H13NO2
H -2.960 -0.125 -0.945
H 2.623 0.138 -1.697
O 0.174 0.619 -1.832
H 0.252 -1.650 1.381
C 2.290 -2.292 1.286
H -3.054 0.753 1.630
O -2.439 1.267 -2.401
H -0.564 0.279 1.191
C 1.204 -1.524 0.883
H -3.324 2.442 1.197
C 3.637 -1.296 -0.444
H -3.784 1.438 -0.924
H -1.498 1.053 -2.477
N -0.749 0.519 0.233
H -1.870 1.989 2.082
H 4.582 -1.207 -0.961
C 1.333 -0.636 -0.186
C 3.509 -2.172 0.629
C -2.820 0.954 -1.086
C 0.207 0.218 -0.673
H -1.425 2.398 -0.375
C -1.847 1.455 -0.016
H 2.182 -2.987 2.107
C 2.551 -0.537 -0.856
H 4.354 -2.766 0.947
C -2.564 1.672 1.305

Structure: C[C@H](CO)NC(=O)c1ccccc1

35
C16H17NO
O -0.922 -2.348 1.371
C 2.274 0.244 2.169
H 1.407 -2.286 -0.030
C 3.235 1.349 -2.033
H -5.660 1.100 -0.195
H 2.170 2.244 -3.670
C 1.422 -0.850 1.552
C -3.456 -1.077 1.176
H -5.596 -0.970 1.160
H 4.056 0.273 -0.370
H 1.311 -1.673 2.258
H 1.843 0.577 3.111
C 2.149 1.497 -2.890
H -1.389 1.133 -0.367
H -0.012 0.647 1.099
H 3.281 -0.123 2.359
H 2.352 1.102 1.499
C 3.205 0.386 -1.030
C -2.304 0.683 -0.001
C -4.711 0.658 0.073
H 0.199 0.766 -3.413
N 0.088 -0.328 1.314
H -3.403 -1.989 1.753
C 1.041 0.669 -2.743
C -3.526 1.247 -0.350
C -2.264 -0.477 0.773
C 1.017 -0.292 -1.737
C -4.675 -0.506 0.836
C -0.984 -1.144 1.171
C 2.026 -1.437 0.261
H 0.156 -0.941 -1.634
C 2.094 -0.442 -0.862
H -3.551 2.141 -0.957
H 4.104 1.981 -2.147
H 3.022 -1.816 0.494

Structure: C[C@H](Cc1ccccc1)NC(=O)c1ccccc1